**Conformers (calculated, gas phase, atoms numbered as in the SMILES, hydrogens last, from a machine-learned potential, ±0.004 eV)**

**CC(C)CS(=O)(=O)NCBr**

{"conformer": "1", "shape": "C1-C2-C4-S5 -60°; C2-C4-S5-O6 -32°; C4-S5-N8-C9 80°; S5-N8-C9-Br10 -87°", "energy_above_the_lowest_ev": 0.000}
{"conformer": "2", "shape": "C1-C2-C4-S5 -65°; C2-C4-S5-O6 -54°; C4-S5-N8-C9 -79°; S5-N8-C9-Br10 86°", "energy_above_the_lowest_ev": 0.001}
{"conformer": "3", "shape": "C1-C2-C4-S5 -65°; C2-C4-S5-O6 81°; C4-S5-N8-C9 79°; S5-N8-C9-Br10 -89°", "energy_above_the_lowest_ev": 0.001}
{"conformer": "4", "shape": "C1-C2-C4-S5 -79°; C2-C4-S5-O6 26°; C4-S5-N8-C9 76°; S5-N8-C9-Br10 -93°", "energy_above_the_lowest_ev": 0.055}
{"conformer": "5", "shape": "C1-C2-C4-S5 -68°; C2-C4-S5-O6 -166°; C4-S5-N8-C9 -126°; S5-N8-C9-Br10 -80°", "energy_above_the_lowest_ev": 0.124}

**CC(C)CS(=O)(=O)NCC(C)(C)C**

{"conformer": "1", "shape": "C1-C2-C4-S5 -81°; C2-C4-S5-O6 45°; C4-S5-N8-C9 -90°; S5-N8-C9-C10 147°; N8-C9-C10-C11 178°", "energy_above_the_lowest_ev": 0.000}
{"conformer": "2", "shape": "C1-C2-C4-S5 172°; C2-C4-S5-O6 -54°; C4-S5-N8-C9 66°; S5-N8-C9-C10 137°; N8-C9-C10-C11 -63°", "energy_above_the_lowest_ev": 0.012}
{"conformer": "3", "shape": "C1-C2-C4-S5 -66°; C2-C4-S5-O6 -53°; C4-S5-N8-C9 92°; S5-N8-C9-C10 -155°; N8-C9-C10-C11 -58°", "energy_above_the_lowest_ev": 0.014}
{"conformer": "4", "shape": "C1-C2-C4-S5 68°; C2-C4-S5-O6 -77°; C4-S5-N8-C9 -102°; S5-N8-C9-C10 -103°; N8-C9-C10-C11 59°", "energy_above_the_lowest_ev": 0.021}
{"conformer": "5", "shape": "C1-C2-C4-S5 167°; C2-C4-S5-O6 -60°; C4-S5-N8-C9 -68°; S5-N8-C9-C10 -133°; N8-C9-C10-C11 -178°", "energy_above_the_lowest_ev": 0.022}